Calculated electron affinities of radicals (isolated molecules, 298.15 K, ±0.6 kcal/mol)

| radical | anion | electron affinity (kcal/mol) |
| --- | --- | --- |
| CS(=O)(=O)c1c[nH]c2cc(C[NH])ccc12 | CS(=O)(=O)c1c[nH]c2cc(C[NH-])ccc12 | 31.1 |
| [CH2]S(=O)(=O)c1c[nH]c2cc(CN)ccc12 | [CH2-]S(=O)(=O)c1c[nH]c2cc(CN)ccc12 | 51.5 |
| O=C1[CH]C([N+](=O)[O-])CCN1Cc1ccccc1 | O=C1[CH-]C([N+](=O)[O-])CCN1Cc1ccccc1 | 56.4 |
| CS(=O)(=O)C1=C[N]c2cc(CN)ccc21 | CS(=O)(=O)c1c[n-]c2cc(CN)ccc12 | 79.4 |